Calculated geometry and vibrations (isolated molecules, Å, at the energy minimum)

**CC(C)(C)[C@H]1C(=O)NC(=O)[C@H]1c1ccncc1, C13H16N2O2**

Vibrational wavenumbers, cm⁻¹: 40, 51, 77, 84, 123, 161, 170, 217, 241, 248, 264, 278, 279, 313, 330, 376, 385, 394, 435, 487, 512, 550, 557, 629, 644, 662, 675, 726, 745, 763, 788, 834, 838, 885, 902, 930, 951, 956, 967, 982, 997, 1005, 1010, 1044, 1062, 1090, 1098, 1114, 1172, 1218, 1218, 1224, 1246, 1254, 1263, 1288, 1306, 1334, 1348, 1367, 1374, 1384, 1402, 1406, 1433, 1449, 1488, 1494, 1500, 1515, 1516, 1531, 1532, 1610, 1644, 1801, 1841, 2993, 3026, 3030, 3041, 3097, 3102, 3108, 3112, 3121, 3139, 3142, 3173, 3176, 3192, 3195, 3619
Zero-point energy: 719.5 kJ/mol
Entropy at 298.15 K (vibrations below 60 cm^-1 counted as 60): 516.5 J/(mol K)
Rotational constants (GHz): 0.649, 0.432, 0.339

33
CC(C)(C)[C@H]1C(=O)NC(=O)[C@H]1c1ccncc1
H 2.2167 0.1693 1.0220
C 0.5360 -1.0390 -0.8580
O 1.4763 2.3514 -1.4744
C 1.6659 -0.9169 2.7769
C 1.5827 -0.6080 1.4264
H -0.3064 0.2121 -2.3324
C -2.3026 0.0464 -0.4566
H -2.5133 2.6671 -1.0418
C -0.8105 1.6171 0.7900
C -0.0832 -2.2899 1.2387
C -1.6316 2.2014 -1.4829
H -0.8586 2.9575 -1.5965
N 2.3194 0.2282 -1.6756
C 0.0219 0.3585 -1.2948
C 0.6761 -1.3005 0.6257
C 1.9351 -1.0843 -1.4711
H -0.0614 -1.8367 -1.2937
H -2.5754 -0.3665 -1.4300
N 0.9263 -1.8548 3.3756
O 2.6093 -2.0541 -1.6965
H -0.6128 0.8346 1.5186
C -1.1582 1.0513 -0.5874
H 2.3625 -0.3847 3.4112
C 1.3092 1.1591 -1.4629
H -2.0456 -0.7760 0.2097
H -1.6558 2.2025 1.1539
H -0.5168 -3.2888 3.0902
H -1.9072 1.8346 -2.4737
H 0.0543 2.2779 0.7381
H -0.7891 -2.8771 0.6670
H 3.2472 0.4890 -1.9696
C 0.0718 -2.5239 2.6006
H -3.1822 0.5432 -0.0465

**CC(C)(C)[C@H]1C(=O)NC(=O)[C@@H]1c1ccncc1, C13H16N2O2**

Vibrational wavenumbers, cm⁻¹: 16, 31, 66, 76, 118, 122, 169, 224, 226, 245, 259, 271, 284, 322, 327, 381, 383, 400, 439, 464, 517, 537, 602, 632, 641, 668, 677, 686, 736, 760, 799, 827, 880, 885, 901, 947, 953, 956, 966, 980, 986, 1004, 1010, 1045, 1056, 1092, 1101, 1114, 1191, 1202, 1218, 1238, 1246, 1262, 1264, 1284, 1292, 1327, 1339, 1360, 1380, 1385, 1407, 1408, 1435, 1448, 1487, 1488, 1496, 1513, 1516, 1526, 1533, 1613, 1647, 1797, 1839, 3028, 3029, 3034, 3046, 3076, 3100, 3102, 3107, 3110, 3113, 3147, 3168, 3173, 3186, 3193, 3616
Zero-point energy: 718.7 kJ/mol
Entropy at 298.15 K (vibrations below 60 cm^-1 counted as 60): 522.2 J/(mol K)
Rotational constants (GHz): 0.736, 0.357, 0.299

33
CC(C)(C)[C@H]1C(=O)NC(=O)[C@@H]1c1ccncc1
H -0.8555 2.4705 -1.0360
H 0.2599 -0.3294 -3.7785
H -4.1473 1.0803 2.2731
C 0.8737 -0.8285 1.8219
H 0.7857 0.1952 2.1892
C -0.7384 -0.2560 -0.6219
H 2.1389 -2.9306 0.6562
H -0.1250 -1.2649 1.7982
C -1.6411 0.7578 0.0265
C -2.4226 3.0054 0.3202
H 1.4650 -1.3955 2.5412
C 2.9824 -0.3296 0.6199
N -3.3326 2.6532 1.2332
C -1.0275 -0.3764 -2.1162
H 3.5196 -0.3248 -0.3245
C 1.6125 -2.3007 -0.0607
N 0.1792 -0.2605 -2.7762
H 0.6160 -2.7248 -0.1966
H -2.3787 4.0586 0.0753
C 1.5591 -0.8638 0.4557
H 0.9185 1.0767 -0.1959
O -2.0944 -0.5576 -2.6406
H 3.5247 -0.9545 1.3304
C 1.2728 -0.0295 -1.9592
C -3.4040 1.3567 1.5366
H -0.9631 -1.2378 -0.2031
C -1.5648 2.1093 -0.3020
C 0.7720 0.0426 -0.5199
H 2.9680 0.6891 1.0110
C -2.5922 0.3823 0.9657
H 2.1456 -2.3594 -1.0101
O 2.3994 0.1005 -2.3671
H -2.7060 -0.6538 1.2543

**CC(C)(C)[C@H]1CC(=O)NC1=O, C8H13NO2**

Vibrational wavenumbers, cm⁻¹: 28, 93, 127, 180, 229, 247, 265, 271, 312, 324, 376, 396, 427, 472, 544, 572, 629, 636, 667, 705, 781, 850, 901, 951, 953, 962, 967, 992, 1039, 1060, 1093, 1184, 1195, 1226, 1261, 1275, 1297, 1318, 1341, 1367, 1379, 1406, 1407, 1434, 1468, 1489, 1492, 1498, 1514, 1517, 1529, 1796, 1839, 3028, 3030, 3033, 3040, 3083, 3099, 3103, 3106, 3113, 3114, 3138, 3146, 3622
Zero-point energy: 537.9 kJ/mol
Entropy at 298.15 K (vibrations below 60 cm^-1 counted as 60): 426.3 J/(mol K)
Rotational constants (GHz): 1.810, 0.865, 0.683

24
CC(C)(C)[C@H]1CC(=O)NC1=O
H 1.8085 -0.3142 -1.9779
H 1.0381 2.5043 0.3542
O -2.5776 -2.6290 1.3388
C 0.2457 -0.6347 1.7037
H -0.3478 -2.3876 2.7025
H 2.1681 1.9201 -0.8684
H -0.9094 2.1257 -1.2173
O 1.2917 -0.4183 2.2633
C -0.3510 1.2816 -1.6257
H 0.4964 -1.3693 -1.4721
C 1.5272 1.6122 -0.0414
H 1.8626 -1.0697 -0.3869
C 0.4895 0.6072 -0.5413
C -1.6622 -0.6513 0.2275
H 2.1465 1.1865 0.7435
C -0.4418 0.1944 0.6198
H -2.6017 -0.1052 0.2435
H 0.3008 1.6603 -2.4130
H -1.5601 -1.0945 -0.7623
H -0.7748 1.1103 1.1163
N -0.5687 -1.7190 1.9822
C 1.2013 -0.6129 -1.1234
H -1.0606 0.5943 -2.0859
C -1.7209 -1.7912 1.2203

**CC(C)[C@H]1C(=O)NC(=O)[C@H]1C(=O)O, C8H11NO4**

Vibrational wavenumbers, cm⁻¹: 60, 77, 80, 150, 165, 193, 221, 243, 267, 300, 330, 379, 408, 428, 451, 503, 602, 633, 649, 682, 700, 744, 788, 798, 820, 890, 900, 942, 966, 982, 1014, 1092, 1112, 1147, 1194, 1216, 1236, 1249, 1271, 1313, 1316, 1366, 1377, 1389, 1397, 1418, 1434, 1458, 1492, 1504, 1515, 1517, 1774, 1834, 1843, 3026, 3033, 3041, 3086, 3100, 3108, 3116, 3119, 3130, 3494, 3617
Zero-point energy: 506.6 kJ/mol
Entropy at 298.15 K (vibrations below 60 cm^-1 counted as 60): 453.8 J/(mol K)
Rotational constants (GHz): 1.120, 0.767, 0.550

24
CC(C)[C@H]1C(=O)NC(=O)[C@H]1C(=O)O
H -0.4752 0.8136 1.7954
H -2.0578 -1.0123 2.1719
N 2.1803 -0.1261 0.3419
H -0.2143 -0.6350 -1.7296
O 0.1738 2.3202 -2.2919
C -1.1175 -0.5618 0.2678
C 1.1828 -0.4304 1.2738
O 2.4776 1.2052 -1.5067
H 0.8046 2.3135 0.5388
H -1.9249 0.0966 -0.0488
H 1.1191 2.0698 -2.2693
H 3.0550 -0.6247 0.2954
C 0.5169 1.4396 -0.0557
O 1.3220 -1.2249 2.1639
O -1.5656 2.2058 -0.9219
C -0.4022 2.0040 -1.1332
H -1.4003 -1.8834 -1.4057
H -0.9046 -2.2339 1.6420
H -2.4838 -2.1113 0.8603
C -1.6686 -1.5378 1.3000
C -0.0552 0.3690 0.8956
C -0.5942 -1.3057 -0.9565
H 0.2001 -2.0053 -0.6883
C 1.8319 0.8554 -0.5392